## Isomers (computed, gas phase, 298.15 K)

### C15H15N5O3S (±1 kcal/mol)

isomer	enthalpy above the lowest of these (kcal/mol)
O=C(Nc1nc2cc3c(nc2s1)[C@@H](CCO)NCC3)c1ccon1	0.0
CN(c1ccccc1)c1cc(NO)c2cnc(S(N)(=O)=O)nc2c1	27.6

### C8H15N5O3Si (±0.7 kcal/mol)

isomer	enthalpy above the lowest of these (kcal/mol)
CNc1noc(/C=N/OC(=O)N[Si](C)(C)C)n1	0.0
COc1nn(/C=N/O[Si](C)(C)C)nc1/C=N/O	54.0

### C13H16ClNO (±0.3 kcal/mol)

isomer	enthalpy above the lowest of these (kcal/mol)
CC(=O)CCN(C)/C=C/c1ccc(Cl)cc1	0.0
CC(=O)CCN(C)/C=C\c1ccc(Cl)cc1	4.5

### C2H5FN2S (±0.3 kcal/mol)

isomer	enthalpy above the lowest of these (kcal/mol)
NC(=S)NCF	0.0
CNC(=S)NF	50.8